**Computed reaction enthalpies from bond strengths (gas phase, 298.15 K, bond dissociation enthalpies in kJ/mol, from a machine-learned potential, ±2 kJ/mol)**

CC(=O)c1cc(F)on1 + ClCl -> CC(=O)Cl + Fc1cc(Cl)no1: ΔH -94.7 kJ/mol
  broken: C-C in CC(=O)c1cc(F)on1 423.4, Cl-Cl in ClCl 242.0
  formed: C-Cl in CC(=O)Cl 352.4, C-Cl in Fc1cc(Cl)no1 407.7

NCn1nnnc1NN + S -> NS + NCn1nnnc1N: ΔH -53.4 kJ/mol
  broken: N-N in NCn1nnnc1NN 233.8, S-H in S 380.5
  formed: N-S in NS 278.6, N-H in NCn1nnnc1N 389.1

O=CCCCC1CC1 + N -> NCC1CC1 + CCC=O: ΔH 37.4 kJ/mol
  broken: C-C in O=CCCCC1CC1 361.5, N-H in N 448.6
  formed: C-N in NCC1CC1 347.3, C-H in CCC=O 425.4